# Conformers, computed (gas phase, atoms numbered as in the SMILES, hydrogens last, ±0.4 kJ/mol)

## CP(C)[C@H](C=O)/C=C/c1ccccc1

{"conformer": "1", "shape": "C1-P2-C4-C5 -176°; P2-C4-C5-O6 -104°; P2-C4-C7-C8 -95°; C7-C8-C9-C10 10°", "energy_above_the_lowest_kj_per_mol": 0.00}
{"conformer": "2", "shape": "C1-P2-C4-C5 -72°; P2-C4-C5-O6 98°; P2-C4-C7-C8 -115°; C7-C8-C9-C10 -13°", "energy_above_the_lowest_kj_per_mol": 3.16}
{"conformer": "3", "shape": "C1-P2-C4-C5 -38°; P2-C4-C5-O6 -90°; P2-C4-C7-C8 -87°; C7-C8-C9-C10 1°", "energy_above_the_lowest_kj_per_mol": 4.21}
{"conformer": "4", "shape": "C1-P2-C4-C5 64°; P2-C4-C5-O6 -91°; P2-C4-C7-C8 -81°; C7-C8-C9-C10 17°", "energy_above_the_lowest_kj_per_mol": 4.34}
{"conformer": "5", "shape": "C1-P2-C4-C5 49°; P2-C4-C5-O6 89°; P2-C4-C7-C8 -99°; C7-C8-C9-C10 8°", "energy_above_the_lowest_kj_per_mol": 7.26}

## O=C(OCCc1ccccc1)OCc1cccs1

{"conformer": "1", "shape": "O1-C2-O3-C4 -2°; C2-O3-C4-C5 -80°; O3-C4-C5-C6 -179°; C4-C5-C6-C7 -81°; O1-C2-O12-C13 -4°", "energy_above_the_lowest_kj_per_mol": 0.00}
{"conformer": "2", "shape": "O1-C2-O3-C4 -1°; C2-O3-C4-C5 -82°; O3-C4-C5-C6 -179°; C4-C5-C6-C7 90°; O1-C2-O12-C13 -3°", "energy_above_the_lowest_kj_per_mol": 0.23}
{"conformer": "3", "shape": "O1-C2-O3-C4 2°; C2-O3-C4-C5 -177°; O3-C4-C5-C6 -176°; C4-C5-C6-C7 -89°; O1-C2-O12-C13 4°", "energy_above_the_lowest_kj_per_mol": 2.17}
{"conformer": "4", "shape": "O1-C2-O3-C4 -14°; C2-O3-C4-C5 -98°; O3-C4-C5-C6 59°; C4-C5-C6-C7 -88°; O1-C2-O12-C13 3°", "energy_above_the_lowest_kj_per_mol": 4.17}
{"conformer": "5", "shape": "O1-C2-O3-C4 1°; C2-O3-C4-C5 81°; O3-C4-C5-C6 179°; C4-C5-C6-C7 -101°; O1-C2-O12-C13 0°", "energy_above_the_lowest_kj_per_mol": 4.18}

## CO/C(CC(N)=O)=N\Cc1ccc(N)cc1

{"conformer": "1", "shape": "C1-O2-C3-C4 10°; O2-C3-C4-C5 78°; C3-C4-C5-N6 49°; C4-C5-N6-H22 -9°; C3-N8-C9-C10 -87°", "energy_above_the_lowest_kj_per_mol": 0.00}
{"conformer": "2", "shape": "C1-O2-C3-C4 -7°; O2-C3-C4-C5 -78°; C3-C4-C5-N6 -45°; C4-C5-N6-H22 6°; C3-N8-C9-C10 86°", "energy_above_the_lowest_kj_per_mol": 0.08}
{"conformer": "3", "shape": "C1-O2-C3-C4 0°; O2-C3-C4-C5 -88°; C3-C4-C5-N6 -58°; C4-C5-N6-H22 12°; C3-N8-C9-C10 169°", "energy_above_the_lowest_kj_per_mol": 4.82}